Bond strengths, computed (isolated molecules, 298.15 K, machine-learned potential, ±0.018 eV):

CC(=N)OCF

bond	radicals formed	bond dissociation enthalpy (eV)
C-F	[CH2]OC(C)=N + [F] (fluorine atom)	4.962
C-H	CC(=N)O[CH]F + [H] (hydrogen atom)	4.343
N-H	CC(=[N])OCF + [H] (hydrogen atom)	4.252
C-H	[CH2]C(=N)OCF + [H] (hydrogen atom)	4.177
C-C	[CH3] (methyl radical) + N=[C]OCF	4.158
C-O	C[C]=N + [O]CF	4.004
C-O	CC(=N)[O] + [CH2]F	3.657

CC(=N)OCN

bond	radicals formed	bond dissociation enthalpy (eV)
N-H	CC(=N)OC[NH] + [H] (hydrogen atom)	4.548
C-O	C[C]=N + NC[O]	4.287
N-H	CC(=[N])OCN + [H] (hydrogen atom)	4.255
C-H	CC(=N)O[CH]N + [H] (hydrogen atom)	4.245
C-H	[CH2]C(=N)OCN + [H] (hydrogen atom)	4.172
C-C	[CH3] (methyl radical) + N=[C]OCN	4.082
C-N	[CH2]OC(C)=N + [NH2] (amino radical)	3.985
C-O	CC(=N)[O] + [CH2]N	3.449